Computed positions (Å) and forces (kJ/mol/Å, ±0.9), one bond to hydrogen stretched or pressed. Atoms in the order of the SMILES, hydrogens last

molecule	bond	relaxed length (Å)	length (Å)	force on H, away from its neighbour (kJ/mol/Å)	energy above the relaxed shape (kJ/mol)
CC(=O)O[C@@H](O)/C=C\C(=O)C(=O)O	C1–H14	1.084	1.410	-457.1	100.3
C#CC[C@@H](CF)CC=O	C3–H12	1.091	0.960	607.5	34.9
CC(C)N1C=CC=CC1	C6–H18	1.078	1.185	-274.2	16.4
N#CCn1cccc1	C5–H11	1.076	1.291	-420.4	55.1
C#C/C=C\N[C@@H](C=C)c1ccncc1	C13–H25	1.082	0.995	375.7	15.0
NBCCC(=O)O	C4–H13	1.087	1.305	-384.2	50.9
O=C(/C=C/O)C[N+](=O)[O-]	O5–H12	0.962	0.885	499.9	17.7
C=CC[C@@H]1C=CCC[C@@H]1C1CC1	C11–H28	1.079	1.404	-454.0	99.8

CC(=O)O[C@@H](O)/C=C\C(=O)C(=O)O:

21
positions, forces
C 0.595 3.163 -0.477 289.7 237.0 -37.6
C 0.952 2.053 0.460 37.2 12.4 8.6
O 2.013 1.917 1.019 -4.7 -5.2 1.0
O -0.075 1.197 0.626 -4.8 11.8 -9.1
C 0.257 0.055 1.438 4.0 -3.5 5.7
O 0.421 0.409 2.767 -1.4 -1.0 -2.7
C -0.911 -0.876 1.360 -0.2 -2.4 -4.5
C -1.222 -1.663 0.321 -0.9 0.4 1.7
C -0.441 -1.732 -0.916 0.8 0.4 -0.3
O 0.550 -1.075 -1.181 -1.5 -1.0 -0.1
C -0.927 -2.741 -1.973 3.4 2.6 0.7
O -1.896 -3.430 -1.825 -2.5 -1.7 0.2
O -0.156 -2.755 -3.055 -0.7 -0.7 -0.9
H 1.691 4.040 -0.606 -355.1 -284.6 42.8
H -0.273 3.696 -0.093 16.9 17.9 -0.8
H 0.327 2.746 -1.445 19.2 14.1 -6.6
H 1.164 -0.378 1.021 -0.3 0.6 -0.3
H 1.261 0.877 2.821 0.6 1.2 -0.1
H -1.533 -0.891 2.245 -1.3 0.7 2.2
H -2.088 -2.308 0.364 1.3 1.1 -0.3
H 0.545 -2.100 -2.901 0.5 0.1 0.3

C#CC[C@@H](CF)CC=O:

18
positions, forces
C -1.740 -1.985 1.922 -2.0 -1.9 1.4
C -1.168 -0.946 1.705 3.7 -11.3 -2.2
C -0.473 0.301 1.396 322.4 -442.9 -177.9
C -0.188 0.458 -0.103 8.4 -9.1 -1.9
C 0.402 1.825 -0.377 1.0 -0.6 -1.7
F 1.616 1.957 0.297 0.8 -0.1 0.8
C 0.722 -0.650 -0.612 -2.0 0.9 -4.6
C 0.772 -0.768 -2.108 1.1 -0.1 2.8
O 0.115 -0.098 -2.869 -0.5 0.5 -1.3
H -2.251 -2.892 2.132 1.0 2.0 -0.6
H 0.464 0.341 1.953 7.7 -7.7 -3.3
H -1.007 1.040 1.697 -338.5 468.5 187.1
H -1.133 0.411 -0.648 -0.5 -0.1 -0.5
H 0.596 1.967 -1.437 -1.4 0.2 1.2
H -0.254 2.616 -0.015 -1.1 1.6 0.4
H 1.745 -0.516 -0.248 -0.2 0.0 0.5
H 0.395 -1.622 -0.230 -0.2 0.5 0.4
H 1.459 -1.539 -2.497 0.2 -0.4 -0.7

CC(C)N1C=CC=CC1:

22
positions, forces
C -0.443 1.962 1.012 3.4 -0.6 -1.2
C -1.029 0.578 0.746 1.4 1.4 0.3
C -1.233 -0.196 2.040 0.7 -2.2 -2.0
N -0.237 -0.192 -0.211 2.3 -2.1 -0.7
C -0.487 0.004 -1.550 -4.3 1.0 -11.2
C 0.269 -0.573 -2.513 -61.6 30.1 -243.2
C 1.308 -1.491 -2.092 0.4 -1.7 -13.5
C 1.697 -1.507 -0.808 -1.4 2.4 1.3
C 1.155 -0.459 0.124 0.5 1.0 4.6
H 0.527 1.886 1.505 -2.6 0.3 -0.7
H -1.104 2.533 1.662 -0.8 0.7 0.5
H -0.309 2.513 0.081 -0.2 -0.6 1.1
H -2.007 0.700 0.276 -0.4 0.3 -0.5
H -1.633 -1.187 1.833 0.5 0.5 0.7
H -1.931 0.338 2.682 -1.5 1.1 0.9
H -0.301 -0.306 2.592 -0.1 0.0 0.3
H -1.374 0.576 -1.786 -0.9 0.7 -0.2
H -0.018 -0.437 -3.655 65.4 -31.5 264.4
H 1.721 -2.193 -2.805 -0.7 0.3 1.1
H 2.434 -2.207 -0.442 -0.1 -0.2 -0.3
H 1.209 -0.796 1.157 0.0 -0.1 -1.7
H 1.758 0.464 0.045 0.2 -0.5 -0.2

N#CCn1cccc1:

14
positions, forces
N 1.526 -3.072 0.006 -0.3 0.0 0.2
C 0.776 -2.304 -0.422 1.1 -0.1 0.1
C -0.183 -1.335 -0.978 0.0 1.1 0.3
N -0.188 -0.084 -0.268 8.8 -9.0 -17.4
C 0.661 0.966 -0.510 244.7 -9.5 -295.3
C 0.433 1.923 0.445 13.8 10.4 -9.1
C -0.583 1.429 1.307 -0.3 -7.0 -4.9
C -0.940 0.187 0.847 2.3 5.7 1.9
H -1.179 -1.772 -0.945 -0.8 -0.4 0.0
H 0.069 -1.157 -2.022 0.0 0.7 0.3
H 1.484 0.933 -1.504 -268.8 8.0 323.1
H 0.931 2.874 0.511 -0.1 -0.2 0.1
H -1.011 1.930 2.156 -0.1 1.6 1.3
H -1.661 -0.524 1.211 -0.3 -1.2 -0.6

C#C/C=C\N[C@@H](C=C)c1ccncc1:

26
positions, forces
C -2.305 -0.002 -3.528 0.4 0.5 -1.4
C -2.500 -0.609 -2.499 0.1 0.1 0.3
C -2.655 -1.301 -1.270 0.2 0.0 -1.2
C -1.587 -1.595 -0.501 -0.1 0.4 0.0
N -0.281 -1.349 -0.849 0.8 -0.8 -0.6
C 0.686 -1.056 0.195 -1.0 -2.4 3.1
C 2.059 -1.093 -0.427 1.7 1.0 -0.7
C 2.936 -0.092 -0.431 -0.4 -2.1 -1.0
C 0.411 0.227 0.952 0.0 -1.1 -1.5
C 0.917 0.404 2.237 0.8 -1.0 0.2
C 0.672 1.596 2.904 -1.2 2.7 0.9
N -0.034 2.605 2.385 6.8 -3.8 8.4
C -0.519 2.425 1.155 189.2 -277.0 130.6
C -0.330 1.267 0.406 4.5 -4.1 3.3
H -2.163 0.518 -4.443 -0.2 -0.3 0.7
H -3.641 -1.599 -0.952 -1.2 -0.4 0.7
H -1.720 -2.091 0.452 0.1 -0.3 1.2
H -0.173 -0.802 -1.692 0.0 1.1 -1.1
H 0.624 -1.880 0.914 0.7 0.7 -0.8
H 2.295 -2.026 -0.925 -0.4 0.4 0.3
H 2.728 0.853 0.049 -0.1 0.5 0.4
H 3.893 -0.205 -0.920 -0.2 0.4 0.5
H 1.499 -0.374 2.713 -0.3 -0.1 -0.3
H 1.056 1.750 3.904 0.0 -0.4 -0.6
H -1.048 3.179 0.779 -199.5 285.5 -140.9
H -0.772 1.187 -0.577 -0.5 0.3 -0.5

NBCCC(=O)O:

15
positions, forces
N 1.498 0.359 -2.373 5.3 0.6 4.4
B 0.302 0.417 -1.671 -2.3 -1.2 0.4
C 0.274 0.400 -0.095 4.8 -17.1 -0.8
C -0.706 -0.648 0.457 94.2 -296.3 -101.3
C -0.731 -0.623 1.956 9.8 -24.2 -0.4
O -0.183 -1.408 2.685 0.8 1.1 5.8
O -1.426 0.435 2.431 -1.8 2.2 -6.7
H 1.549 0.384 -3.375 -0.3 -0.4 -2.8
H 2.395 0.298 -1.923 -3.5 0.1 -1.8
H -0.713 0.480 -2.299 -0.1 0.1 0.3
H -0.050 1.386 0.254 -3.8 -1.5 1.8
H 1.267 0.227 0.329 -1.2 0.8 -0.8
H -0.354 -1.851 0.095 -106.7 352.6 109.0
H -1.709 -0.447 0.081 4.1 -15.6 -6.0
H -1.354 0.391 3.393 0.7 -1.1 -1.1

O=C(/C=C/O)C[N+](=O)[O-]:

14
positions, forces
O -0.061 1.336 1.672 0.6 0.2 1.1
C 0.011 0.761 0.606 -0.2 0.3 -1.4
C -0.353 -0.638 0.390 -1.9 -8.7 1.2
C -0.715 -1.377 1.451 -0.5 7.4 10.9
O -1.077 -2.664 1.429 -11.0 179.0 456.1
C 0.499 1.593 -0.583 -0.2 0.2 1.3
N 0.820 0.760 -1.767 -2.3 -1.0 -2.5
O -0.067 0.587 -2.592 1.5 0.4 1.7
O 1.931 0.255 -1.808 0.3 0.9 0.2
H -0.323 -1.064 -0.603 0.2 1.3 0.4
H -0.738 -0.955 2.446 0.1 0.6 -2.6
H -1.051 -2.969 0.599 12.4 -180.4 -466.1
H 1.404 2.113 -0.290 0.7 0.3 -0.2
H -0.283 2.287 -0.875 0.2 -0.4 -0.1

C=CC[C@@H]1C=CCC[C@@H]1C1CC1:

30
positions, forces
C 2.073 1.394 3.143 0.6 2.8 -0.7
C 2.006 1.531 1.819 -1.4 -0.7 1.8
C 1.506 0.482 0.877 0.3 -3.0 1.5
C 0.288 0.953 0.069 0.5 0.1 1.9
C -0.909 1.155 0.960 -3.9 -0.2 1.3
C -2.164 0.877 0.595 5.9 -0.1 -1.9
C -2.526 0.355 -0.765 -2.0 3.8 0.5
C -1.360 0.483 -1.739 0.5 -0.5 -1.0
C -0.051 0.016 -1.099 -2.5 1.4 -7.3
C -0.135 -1.435 -0.683 -17.2 -12.7 2.9
C -0.116 -2.493 -1.748 -226.4 -315.2 67.8
C 1.059 -2.333 -0.821 -9.2 -18.0 -0.7
H 1.762 0.477 3.626 -0.5 -1.8 0.9
H 2.441 2.189 3.775 -0.2 -0.9 -0.9
H 2.321 2.468 1.371 0.9 1.1 -0.5
H 1.259 -0.426 1.430 0.4 1.5 -0.5
H 2.303 0.222 0.174 0.6 0.2 -1.3
H 0.554 1.925 -0.365 -0.3 0.0 -1.0
H -0.718 1.544 1.954 0.5 -0.7 -0.7
H -2.966 1.028 1.306 -2.0 0.2 1.6
H -2.836 -0.691 -0.682 -0.6 -2.7 -0.2
H -3.396 0.894 -1.145 1.1 -0.5 0.1
H -1.561 -0.092 -2.645 -0.1 0.0 1.0
H -1.253 1.530 -2.034 0.2 -0.9 -0.1
H 0.750 0.095 -1.844 0.3 1.0 0.7
H -0.775 -1.633 0.169 2.8 1.3 0.5
H 0.008 -2.163 -2.770 -15.4 -21.1 -4.8
H -0.935 -3.622 -1.590 264.0 364.8 -57.9
H 1.960 -1.902 -1.232 2.1 -2.0 -4.4
H 1.222 -3.091 -0.070 0.7 2.5 1.5